## Reaction enthalpies from bond strengths (calculated, isolated molecules, 298.15 K, bond dissociation enthalpies in kcal/mol, ±0.4 kcal/mol)

BrCCC1CC1 + C (methane) -> CBr (bromomethane) + CCC1CC1 (ethylcyclopropane)
Broken: Br-C in BrCCC1CC1 71.5, C-H in C (methane) 104.7
Formed: Br-C in CBr (bromomethane) 70.2, C-H in CCC1CC1 (ethylcyclopropane) 101.4
ΔH = 176.2 - 171.6 = 4.6 kcal/mol